Computed enthalpies of isomers (isolated molecules, 298.15 K):

**C14H13NO (±0.7 kcal/mol)**

isomer: relative enthalpy (kcal/mol)
NC(=O)c1ccc2cccc(C3CC3)c2c1: 0.0
Nc1ccc(C=C=CCc2ccco2)cc1: 50.3

**C8H16S2 (±0.2 kcal/mol)**

CS[C@H]1CCC[C@@H](SC)C1: 0.0
CS[C@H]1CCC[C@H](SC)C1: 0.4

**C8H16S (±0.19 kcal/mol)**

CSC/C=C/CC(C)C: 0.0
CSC/C=C\CC(C)C: 1.0

**C7H10ClN3S (±0.5 kcal/mol)**

NC[C@H]1NCc2nscc2[C@@H]1Cl: 0.0
CSCc1nn[nH]c1/C(C)=C/Cl: 26.3

**C17H23NO2S (±0.3 kcal/mol)**

CC(C)(C)N1CSC[C@H](/C=C/c2ccccc2)[C@@H]1C(=O)O: 0.0
CC(C)(C)N1CSC[C@H](/C=C\c2ccccc2)[C@@H]1C(=O)O: 2.6

**C5H9FN2O3 (±0.5 kcal/mol)**

CC(=O)NCOC(=O)[C@H](N)F: 0.0
CC(=O)N[C@H](N)C(=O)OCF: 3.8
N[C@H]1N[C@H](C(=O)O)[C@H](F)[C@H]1O: 9.8
CO/C(CCF)=N/C[N+](=O)[O-]: 95.3

**C6H11NO (±0.18 kcal/mol)**

OC/N=C/CC1CC1: 0.0
OC/N=C\CC1CC1: 2.9

**C13H13N5O3S (±0.3 kcal/mol)**

C[C@]1(/C(CC(=O)c2nccc3ncnnc23)=N\O)CSCO1: 0.0
C[C@]1(/C(CC(=O)c2nccc3ncnnc23)=N/O)CSCO1: 0.1